Geometry of CO[C@@H]1C[C@@H](C(C)(C)C)OC1=O, C9H16O3, computed (isolated molecules, Å, at the energy minimum)

Rotational constants (GHz): 1.791, 0.589, 0.524

28
CO[C@@H]1C[C@@H](C(C)(C)C)OC1=O C9H16O3
C 3.092 0.175 2.581
O 2.276 0.645 1.518
C 1.946 -0.365 0.588
C 1.113 0.256 -0.509
C -0.291 0.232 0.093
C -1.474 0.179 -0.870
C -2.765 0.166 -0.052
C -1.431 1.438 -1.733
C -1.429 -1.065 -1.753
O -0.301 -0.951 0.932
C 0.956 -1.342 1.226
O 1.200 -2.293 1.914
H 4.000 -0.291 2.190
H 3.357 1.046 3.173
H 2.566 -0.549 3.203
H 2.841 -0.892 0.251
H 1.453 1.259 -0.751
H 1.158 -0.368 -1.402
H -0.418 1.089 0.759
H -3.629 0.174 -0.716
H -2.826 1.044 0.594
H -2.819 -0.722 0.574
H -2.307 1.474 -2.380
H -0.545 1.461 -2.368
H -1.433 2.338 -1.115
H -2.319 -1.097 -2.383
H -1.408 -1.971 -1.150
H -0.563 -1.068 -2.414